**Computed bond lengths and angles of COC(CCl)(OC)c1ccc(C(F)(F)F)cc1 (gas phase, atoms numbered as in the SMILES, hydrogens last)**

bond: length (Å)
C1-O2: 1.422
O2-C3: 1.410
C3-C4: 1.532
C4-Cl5: 1.773
C3-O6: 1.395
O6-C7: 1.420
C3-C8: 1.518
C8:C9: 1.394
C9:C10: 1.387
C10:C11: 1.391
C11-C12: 1.499
C12-F13: 1.337
C12-F14: 1.342
C12-F15: 1.338
C11:C16: 1.389
C16:C17: 1.391
C17:C8: 1.390

angle: value (degrees)
C1-O2-C3: 114.3
O2-C3-C4: 102.0
O2-C3-O6: 111.9
O2-C3-C8: 111.7
C4-C3-O6: 113.4
C4-C3-C8: 110.9
O6-C3-C8: 107.0
C3-C4-Cl5: 111.8
C3-O6-C7: 115.3
C3-C8-C9: 118.6
C3-C8-C17: 121.8
C9-C8-C17: 119.6
C8-C9-C10: 120.5
C9-C10-C11: 119.5